## Enthalpies of homolysis of CC(=O)Nc1ccon1 (computed, isolated molecules, 298.15 K, ±0.02 eV)

bond: radicals formed | enthalpy of homolysis (eV)
C-N: C[C]=O (acetyl radical) + [NH]c1ccon1 | 3.774
C-C: [CH3] (methyl radical) + O=[C]Nc1ccon1 | 3.890
C-H: [CH2]C(=O)Nc1ccon1 + [H] (hydrogen atom) | 4.255
N-H: CC(=O)[N]c1ccon1 + [H] (hydrogen atom) | 4.457
C-N: CC([NH])=O + [c]1ccon1 | 5.031
C-H: CC(=O)Nc1c[c]on1 + [H] (hydrogen atom) | 5.147
C-H: CC(=O)Nc1[c]con1 + [H] (hydrogen atom) | 5.303